Calculated isomers of C17H32NO2P (gas phase, 298.15 K, from a machine-learned potential, ±0.04 eV)

isomer	relative enthalpy (eV)
COC1(NC(=O)[C@H]2C[C@@H](CP(C)C)C[C@@H]2C)CCCCC1	0.000
CP(C)[C@H]1CC[C@@H]2CCOCC[C@]23CCCNCO[C@@H]3C1	1.848